**Enthalpies of isomers, computed (isolated molecules, 298.15 K)**

**C2H6BFO (±0.2 kcal/mol)**

isomer,relative enthalpy (kcal/mol)
OBCCF,0.0
OCCBF,0.5
COCBF,13.9

**C10H13FNP (±0.2 kcal/mol)**

isomer,relative enthalpy (kcal/mol)
CP(C)[C@@H]1N[C@H]1c1ccc(F)cc1,0.0
CP(C)[C@@H]1N[C@@H]1c1ccc(F)cc1,1.8

**C6H10F2N2 (±0.2 kcal/mol)**

isomer,relative enthalpy (kcal/mol)
CN(C)/C=C/C=N/C(F)F,0.0
CN(C)/C=C/C=N\C(F)F,2.5
CN(C)/C=C\C=N\C(F)F,5.4
CN(C)/C=C\C=N/C(F)F,8.3

**C3H8BClO3S (±0.19 kcal/mol)**

isomer,relative enthalpy (kcal/mol)
C[S@@](=O)[C@@H](Cl)CB(O)O,0.0
C[S@@](=O)[C@H](Cl)CB(O)O,4.7

**C12H19N5OS2Si (±0.3 kcal/mol)**

isomer,relative enthalpy (kcal/mol)
CSc1nnc(Cc2c[nH]c(/C=N\O)c2[Si](C)(C)CN)s1,0.0
CSc1nnc(Cc2c[nH]c(/C=N/O)c2[Si](C)(C)CN)s1,0.4

**C5H9N5O (±0.2 kcal/mol)**

isomer,relative enthalpy (kcal/mol)
CNc1[nH]c(N)nc1/C=N/O,0.0
CNc1[nH]c(N)nc1/C=N\O,1.3

**C10H15FN2O3 (±0.3 kcal/mol)**

isomer,relative enthalpy (kcal/mol)
CC(=O)N[C@@H]1C[C@@H](F)C[C@H](C(C)=O)N1C=O,0.0
CC(=O)N[C@@H]1C[C@H](F)C[C@H](C(C)=O)N1C=O,0.3
CC(=O)N[C@@H]1C[C@@H](F)C[C@@H](C(C)=O)N1C=O,4.1

**C7H17BrO2Si (±0.5 kcal/mol)**

isomer,relative enthalpy (kcal/mol)
COC(Br)(C[Si](C)(C)C)OC,0.0
COC(CBr)(OC)[Si](C)(C)C,14.1